Distorted molecules, calculated forces (eV/Å, ±0.009) and positions (Å). Atoms in the order of the SMILES, hydrogens last

C=CO[C@H](/C=C/C=O)CC(C)=O

Energy above the relaxed shape: 0.461 eV

C1: force (0.157, -2.467, -1.064); at (3.033, 2.096, 1.106)
C2: force (2.610, 1.881, -0.010); at (2.333, 0.960, 0.768)
O3: force (-0.548, -1.039, -0.111); at (1.007, 0.901, 0.938)
C4: force (-1.923, 1.368, 0.587); at (0.448, -0.279, 0.350)
C5: force (0.730, 1.110, -2.108); at (0.211, -0.105, -1.089)
C6: force (-0.883, -1.244, 1.453); at (0.445, 1.030, -1.813)
C7: force (1.132, -1.442, 2.279); at (0.143, 1.076, -3.246)
O8: force (0.160, 3.110, -2.060); at (0.348, 2.026, -3.904)
C9: force (-0.179, 0.384, -0.216); at (-0.904, -0.467, 1.051)
C10: force (-0.691, -0.963, -0.176); at (-1.594, -1.764, 0.727)
C11: force (-0.406, 0.898, 0.161); at (-2.992, -1.956, 1.272)
O12: force (0.460, 0.609, 0.115); at (-1.111, -2.658, 0.056)
H13: force (-0.191, 0.448, 0.251); at (2.536, 2.949, 1.499)
H14: force (-0.951, 0.072, 0.280); at (4.123, 2.103, 0.911)
H15: force (-0.570, 0.706, 0.537); at (2.843, 0.092, 0.286)
H16: force (1.008, -0.941, 0.261); at (1.023, -1.141, 0.542)
H17: force (-0.178, -0.197, 0.192); at (-0.110, -0.972, -1.652)
H18: force (0.149, 0.266, -0.017); at (0.785, 1.928, -1.329)
H19: force (-0.877, -1.632, -0.578); at (-0.069, 0.151, -3.706)
H20: force (0.381, -0.308, 0.050); at (-1.596, 0.359, 0.789)
H21: force (0.012, -0.137, 0.133); at (-0.758, -0.386, 2.127)
H22: force (0.176, -0.062, -0.014); at (-3.386, -2.933, 1.016)
H23: force (0.445, -0.363, 0.192); at (-3.678, -1.184, 0.864)
H24: force (-0.024, -0.061, -0.134); at (-2.993, -1.817, 2.359)

Bond to hydrogen, length, relaxed length, force on H away from its neighbour:
C1–H13 1.063 1.080 0.542
C1–H14 1.107 1.076 -0.985
C2–H15 1.116 1.084 -1.041
C4–H16 1.054 1.094 1.367
C5–H17 1.082 1.084 0.111
C6–H18 1.075 1.081 0.262
C7–H19 1.055 1.105 1.860
C9–H20 1.109 1.091 -0.479
C9–H21 1.089 1.093 0.123
C11–H22 1.084 1.084 -0.005
C11–H23 1.110 1.091 -0.598
C11–H24 1.096 1.091 -0.141

N=C(CF)Cc1cccs1

Energy above the relaxed shape: 0.312 eV

N1: force (0.148, 0.090, 1.716); at (0.178, -1.074, -2.773)
C2: force (-3.002, 0.490, -1.762); at (0.267, -1.045, -1.484)
C3: force (1.440, -0.405, -0.942); at (1.427, -1.358, -0.656)
F4: force (-0.395, 0.194, 0.346); at (2.503, -1.752, -1.469)
C5: force (1.551, 0.257, 1.157); at (-1.045, -0.680, -0.762)
C6: force (0.138, 0.404, -0.500); at (-0.830, 0.424, 0.253)
C7: force (0.125, 0.961, -1.452); at (-0.773, 0.362, 1.618)
C8: force (-0.017, -1.313, 2.516); at (-0.465, 1.618, 2.201)
C9: force (-0.292, -0.125, -2.354); at (-0.250, 2.601, 1.343)
S10: force (-0.006, -0.051, 0.659); at (-0.463, 2.032, -0.301)
H11: force (0.869, -0.268, -0.712); at (1.080, -1.353, -3.101)
H12: force (-0.302, -0.658, 0.569); at (1.240, -2.162, 0.018)
H13: force (0.299, 0.732, 0.501); at (1.731, -0.502, -0.102)
H14: force (-0.278, 0.022, -0.485); at (-1.791, -0.417, -1.481)
H15: force (-0.278, -0.433, 0.011); at (-1.362, -1.533, -0.178)
H16: force (-0.269, -1.184, 0.920); at (-0.930, -0.534, 2.126)
H17: force (-0.058, 0.129, -0.482); at (-0.385, 1.723, 3.288)
H18: force (0.326, 1.156, 0.296); at (-0.067, 3.618, 1.504)

Bond to hydrogen, length, relaxed length, force on H away from its neighbour:
N1–H11 1.000 1.021 1.093
C3–H12 1.066 1.092 0.909
C3–H13 1.064 1.090 0.935
C5–H14 1.069 1.088 0.526
C5–H15 1.081 1.092 0.429
C7–H16 1.042 1.080 1.507
C8–H17 1.095 1.079 -0.470
C9–H18 1.046 1.078 1.227